Acidities, computed (isolated molecules, 298.15 K, from a machine-learned potential, ±0.02 eV)

CS(=O)C=CN=[N+]=[N-]

| ion formed | atom | deprotonation enthalpy (eV) |
| --- | --- | --- |
| [CH2-]S(=O)C=CN=[N+]=[N-] | C | 15.910 |

N#CCC=CN=[N+]=[N-]

| ion formed | atom | deprotonation enthalpy (eV) |
| --- | --- | --- |
| N#C[CH-]C=CN=[N+]=[N-] | C | 15.023 |

[N-]=[N+]=NC=CB(O)O

| ion formed | atom | deprotonation enthalpy (eV) |
| --- | --- | --- |
| [N-]=[N+]=NC=CB([O-])O | O | 15.219 |